Proton affinities, computed (isolated molecules, 298.15 K, from a machine-learned potential, ±0.5 kcal/mol):

O=C(CS)CC(F)(F)F:

ion formed: atom, proton affinity (kcal/mol)
[OH+]=C(CS)CC(F)(F)F: O, 188.9
O=C(C[SH2+])CC(F)(F)F: S, 185.6

O=C(CS)CC1CC1:

[OH+]=C(CS)CC1CC1: O, 203.1
O=C(C[SH2+])CC1CC1: S, 190.7

O=C(CS)CCc1ccccc1:

[OH+]=C(CS)CCc1ccccc1: O, 205.3
O=C(C[SH2+])CCc1ccccc1: S, 197.1

O=C(CS)CCl:

[OH+]=C(CS)CCl: O, 192.7
O=C(C[SH2+])CCl: S, 187.3